Vibrations, calculated (isolated molecules, harmonic)

OCc1cccc2cc(F)cc(C(F)(F)F)c12, C12H8F4O:

Frequencies (harmonic, cm-1): 23, 106, 122, 134, 145, 169, 192, 256, 286, 304, 311, 322, 355, 390, 411, 465, 486, 496, 530, 544, 566, 613, 624, 650, 680, 718, 725, 781, 817, 833, 894, 911, 924, 934, 970, 994, 1016, 1036, 1066, 1120, 1150, 1171, 1182, 1200, 1210, 1213, 1251, 1272, 1330, 1377, 1387, 1396, 1407, 1423, 1451, 1495, 1547, 1556, 1635, 1655, 1678, 3098, 3182, 3187, 3189, 3208, 3210, 3244, 3864
Zero-point energy: 467.1 kJ/mol
Entropy at 298.15 K (vibrations below 60 cm^-1 counted as 60): 479.2 J/(mol K)
Rotational constants (GHz): 0.541, 0.503, 0.288

OCc1cccc2nnncc12, C8H7N3O:

Frequencies (harmonic, cm-1): 88, 103, 166, 174, 241, 306, 344, 403, 439, 451, 501, 528, 573, 620, 693, 746, 783, 824, 850, 885, 917, 943, 962, 979, 1007, 1054, 1084, 1103, 1164, 1200, 1210, 1276, 1282, 1304, 1364, 1381, 1417, 1429, 1480, 1494, 1517, 1580, 1638, 1658, 3036, 3097, 3178, 3192, 3200, 3218, 3835
Zero-point energy: 376.3 kJ/mol
Entropy at 298.15 K (vibrations below 60 cm^-1 counted as 60): 397.5 J/(mol K)
Rotational constants (GHz): 1.402, 0.972, 0.595

OCc1ccccc1/C=N/O, C8H9NO2:

Frequencies (harmonic, cm-1): 74, 124, 153, 170, 178, 280, 328, 341, 389, 396, 456, 497, 542, 593, 618, 659, 753, 768, 802, 885, 914, 960, 972, 980, 1000, 1003, 1067, 1078, 1136, 1179, 1216, 1230, 1236, 1297, 1325, 1338, 1392, 1447, 1454, 1486, 1503, 1532, 1618, 1651, 1679, 3025, 3105, 3119, 3176, 3180, 3196, 3210, 3738, 3837
Zero-point energy: 420.4 kJ/mol
Entropy at 298.15 K (vibrations below 60 cm^-1 counted as 60): 405.6 J/(mol K)
Rotational constants (GHz): 1.840, 0.836, 0.595